Isomers (computed, gas phase, 298.15 K, ±0.9 kJ/mol)

C10H19F2N3O:

isomer                                    enthalpy above the lowest of these (kJ/mol)
N[C@@H]1CC[C@@]2(C(F)(F)NO)CCCN[C@@H]2C1  0
N[C@@H]1CC[C@]2(C(F)(F)NO)CCCN[C@@H]2C1   4
N[C@@H]1CC[C@]2(C(F)(F)NO)CCCN[C@H]2C1    8
N[C@@H]1CC[C@@]2(C(F)(F)NO)CCCN[C@H]2C1   11

C13H16:

isomer                  enthalpy above the lowest of these (kJ/mol)
C(=C\C1CCCC1)/c1ccccc1  0
C(=C/C1CCCC1)/c1ccccc1  7

C9H12O:

isomer                       enthalpy above the lowest of these (kJ/mol)
C=C[C@@H]1CC[C@@H](C=C)C1=O  0
C=C[C@@H]1CC[C@H](C=C)C1=O   4

C10H19PS:

isomer                         enthalpy above the lowest of these (kJ/mol)
C=C[C@@H](C[C@H](C=C)P(C)C)SC  0
C=C[C@H](C[C@H](C=C)P(C)C)SC   3

C9H13BF3N3O4S:

isomer                                       enthalpy above the lowest of these (kJ/mol)
CCO[C@@H]1c2cnn(C(F)(F)F)c2SC[C@@H]1NOB(O)O  0
CCO[C@@H]1c2cnn(C(F)(F)F)c2SC[C@H]1NOB(O)O   1

C7H7NO2:

isomer                enthalpy above the lowest of these (kJ/mol)
C=C(/C=C/CC#N)C(=O)O  0
C=C(/C=C\CC#N)C(=O)O  11

C8H9FO:

isomer                  enthalpy above the lowest of these (kJ/mol)
CC#C[C@@H](C=O)/C=C/CF  0
CC#C[C@@H](C=O)/C=C\CF  7

C10H15F2N7O:

isomer                                            enthalpy above the lowest of these (kJ/mol)
N#CN[C@@H]1C[C@@H](CO)[C@H](N(Cn2ncnn2)C(F)F)C1   0
N#CN[C@@H]1C[C@H](CO)[C@@H](N(Cn2ncnn2)C(F)F)C1   0
N#CN[C@@H]1C[C@H](CO)[C@H](N(Cn2ncnn2)C(F)F)C1    2
N#CN[C@@H]1C[C@@H](CO)[C@@H](N(Cn2ncnn2)C(F)F)C1  3